Electron affinities of radicals, calculated (gas phase, 298.15 K, ±1.9 kJ/mol)

radical: anion; electron affinity (kJ/mol)
- C#CCC#CCC([CH2])=O: C#CCC#CCC([CH2-])=O; 193
- C#CCC#C[CH]C(C)=O: C#CCC#C[CH-]C(C)=O; 198
- [C]#Cc1ccc(OC)cc1: [C-]#Cc1ccc(OC)cc1; 289
- [C]#Cc1ccco1: [C-]#Cc1ccco1; 296
- [C]#CCC#CCC=C: [C-]#CCC#CCC=C; 296
- [C]#CCC#CCC#C: [C-]#CCC#CCC#C; 297
- [C]#Cc1cccs1: [C-]#Cc1cccs1; 302
- [C]#CCB(O)O: [C-]#CCB(O)O; 306
- [C]#Cc1ccccc1: [C-]#Cc1ccccc1; 307
- C#CCB([O])O: C#CCB([O-])O; 308
- [C]#CCC#CC#C: [C-]#CCC#CC#C; 311
- [C]#CCC#CCC(C)=O: [C-]#CCC#CCC(C)=O; 318
- [C]#CCC#CC(F)(F)F: [C-]#CCC#CC(F)(F)F; 329
- [C]#CC#CCC#C: [C-]#CC#CCC#C; 334
- [C]#CCBr: [C-]#CCBr; 334
- [C]#Cc1ccc([N+](=O)[O-])cc1: [C-]#Cc1ccc([N+](=O)[O-])cc1; 368